Computed bonds broken and formed (isolated molecules, 298.15 K, bond dissociation enthalpies in kJ/mol, ±2 kJ/mol)

CC(=O)CC(=O)CS(C)(=O)=O + OO (hydrogen peroxide) → CS(=O)(=O)CC(=O)CC(=O)O + CO (methanol)
Broken: C-C in CC(=O)CC(=O)CS(C)(=O)=O 360, O-O in OO (hydrogen peroxide) 210
Formed: C-O in CS(=O)(=O)CC(=O)CC(=O)O 458, C-O in CO (methanol) 384
ΔH = 570 - 842 = -272 kJ/mol